Geometry, computed (gas phase, Å, at the energy minimum):

CC(C)C1(N(C)C(=O)c2cc(C#N)cc(C(N)=O)c2)CCC1, C17H21N3O2:

Rotational constants (GHz): 0.470, 0.157, 0.129

43
CC(C)C1(N(C)C(=O)c2cc(C#N)cc(C(N)=O)c2)CCC1
C 0.490 0.040 -2.382
H -2.244 1.710 2.729
C -0.338 0.803 1.914
N 2.626 -4.771 -3.412
C -0.404 0.173 4.398
C 2.175 -3.731 -3.176
C -1.593 0.182 -0.182
C 1.612 -2.440 -2.900
N 0.737 0.352 -6.019
H -0.390 -0.680 5.076
H -2.407 0.065 0.527
C 1.465 -2.009 -1.584
H 1.805 -2.624 -0.763
C 0.882 -0.771 -1.324
C 0.815 -0.321 0.109
C -0.400 -0.328 2.957
H -1.304 0.749 4.620
C 0.784 1.840 2.171
O -0.582 1.451 -4.547
C 1.219 -1.623 -3.964
H -0.299 2.831 3.818
H -0.216 3.846 2.373
H 1.594 1.522 2.822
H 1.210 2.187 1.232
C 0.220 0.567 -4.778
H -1.718 2.347 1.164
H -1.777 1.081 -0.771
H -1.598 -2.038 3.492
H -2.540 -0.705 2.839
C -0.267 2.821 2.732
H 0.521 1.045 -6.713
H 1.581 -0.175 -6.136
H 1.322 -1.992 -4.974
C -1.598 -1.249 2.740
H -1.600 -0.675 -0.848
N -0.334 0.244 0.551
O 1.807 -0.457 0.814
C 0.671 -0.374 -3.701
C -1.376 1.942 2.114
H 0.464 0.788 4.626
H 0.047 1.010 -2.211
H 0.513 -0.907 2.805
H -1.576 -1.728 1.762

CC(C)[C@]1(N(C)C)[C@H](C(=O)O)[C@@H]1C(F)(F)CSc1cc(O)[nH]n1, C14H21F2N3O3S:

Rotational constants (GHz): 0.379, 0.169, 0.152

44
CC(C)[C@]1(N(C)C)[C@H](C(=O)O)[C@@H]1C(F)(F)CSc1cc(O)[nH]n1
O -3.195 3.059 0.577
C -0.003 1.435 -1.884
H -3.189 -1.736 0.871
H 2.061 1.999 -1.705
N 3.996 0.586 1.019
C 4.448 -0.674 0.918
H 0.694 -2.002 1.975
H 0.837 -1.569 0.267
O 5.290 -1.128 1.864
C -0.263 1.050 -0.445
C -1.223 0.025 0.114
C -1.504 -2.026 -1.298
H -2.460 -0.142 -1.618
H -1.053 -1.046 3.300
C 3.900 -1.230 -0.213
H 1.302 -0.403 1.517
C -1.192 -0.249 2.569
F -0.338 2.752 -2.066
C -3.436 -1.114 0.010
C -2.635 2.194 -0.304
H -4.130 -1.668 -0.623
H 4.044 -2.220 -0.604
C -1.480 1.514 0.327
H -2.244 0.027 2.562
H -1.237 -2.687 -0.473
H -3.951 -0.220 0.363
C 1.452 1.330 -2.309
H 5.546 -2.026 1.646
C 0.581 -1.191 1.254
H -3.936 3.463 0.109
F -0.751 0.731 -2.773
H -1.264 1.905 1.309
O -3.077 2.040 -1.412
H 0.645 1.164 0.134
N 3.158 0.917 -0.003
H -0.603 -1.792 -1.865
C 3.108 -0.181 -0.741
H -0.606 0.618 2.911
S 2.139 -0.330 -2.191
H 1.502 1.633 -3.352
C -2.177 -0.762 -0.775
H -2.187 -2.566 -1.954
H 4.227 1.261 1.723
N -0.796 -0.742 1.269

CC(C)[C@]1(N(C)C)CO[C@H]2CSCC[C@H]21, C12H23NOS:

Rotational constants (GHz): 0.906, 0.396, 0.341

38
CC(C)[C@]1(N(C)C)CO[C@H]2CSCC[C@H]21
H -1.728 -1.117 -1.438
H -0.581 -2.072 -0.475
C -0.107 0.033 -0.461
H -2.801 1.175 -0.429
H -0.043 1.303 -3.047
H -0.600 -2.505 2.170
C 1.508 -0.571 3.090
C 1.084 -1.083 -2.381
S 0.037 -1.099 4.034
H 2.234 -0.328 1.109
H 1.924 1.451 -2.022
H 1.248 -1.744 1.296
H 2.353 -1.172 3.418
H 0.336 -1.869 -2.332
C -0.955 1.405 -2.466
C 1.327 -0.696 1.584
H -1.789 0.291 2.167
N 1.143 -0.335 -1.137
O -1.980 -0.954 0.566
C -1.115 -1.116 -0.538
C -1.207 -0.486 1.671
H -1.417 2.353 -2.743
H -1.641 0.612 -2.768
C 0.113 0.087 1.090
H 0.072 2.131 -0.749
C -1.966 1.848 -0.244
H 2.053 -1.562 -2.535
H -1.965 -1.896 3.097
H 3.105 0.278 -1.430
H 0.227 1.125 1.412
C 2.129 0.721 -1.227
H -1.834 1.931 0.833
H 0.878 -0.471 -3.267
H -2.236 2.837 -0.615
H 1.707 0.468 3.354
C -1.007 -1.622 2.660
H 2.194 1.265 -0.286
C -0.698 1.383 -0.960

CC(C)[C@]1(N(C)C)Sc2nsnc2[C@@H]1NN, C9H17N5S2:

Rotational constants (GHz): 0.666, 0.370, 0.328

33
CC(C)[C@]1(N(C)C)Sc2nsnc2[C@@H]1NN
H -2.822 1.120 0.525
H -1.469 -2.114 -0.628
C 1.059 -0.345 0.306
C -1.179 0.001 -1.011
N 3.018 -0.500 -1.328
H 2.447 -2.008 1.497
H -2.494 -1.081 0.373
H 2.566 -2.593 -0.014
H -1.870 2.514 1.065
N 1.941 -2.523 0.779
C -0.165 0.976 2.540
C -2.132 1.470 1.284
H -1.242 -0.603 -3.058
H 0.445 1.873 2.378
H 0.061 -1.958 0.994
N -0.953 0.615 1.365
C -0.481 -0.320 -2.331
C -0.236 0.493 0.125
H -1.839 0.846 -1.214
C 2.007 0.103 -0.758
H -2.646 1.442 2.241
C -2.051 -1.195 -0.613
H 0.479 0.158 2.852
H 1.531 -0.009 1.242
N 0.809 -1.773 0.338
H -2.854 -1.299 -1.343
H 0.202 -1.161 -2.221
H 0.057 0.533 -2.740
S 3.699 0.609 -2.340
H -0.854 1.170 3.357
S 0.440 2.223 -0.454
C 1.828 1.455 -1.163
N 2.698 1.882 -2.046

CC(C)[C@]1(N)CCN[C@H]2CCC[C@H](C(F)F)C[C@H]2C1, C15H28F2N2:

Rotational constants (GHz): 0.580, 0.229, 0.190

47
CC(C)[C@]1(N)CCN[C@H]2CCC[C@H](C(F)F)C[C@H]2C1
C 1.201 -1.776 -0.039
H -0.662 1.096 -2.898
H -1.074 -1.152 2.388
C 3.581 -1.995 0.577
C -2.323 0.800 -0.015
H -2.268 2.219 -1.635
H -0.461 2.775 -0.183
F 4.829 -1.453 0.529
C 0.768 -0.844 -2.751
C -1.860 -0.471 2.713
H 2.596 0.039 -3.449
C -1.162 1.211 0.905
H 3.315 -2.116 1.628
H 2.600 -0.179 0.314
H 4.037 -0.488 -1.620
H -0.851 -1.415 0.140
H -2.514 -0.269 0.076
H 0.822 1.103 0.088
H 0.388 -0.558 -3.737
H -2.794 -0.781 2.242
C -2.104 1.151 -1.482
N -0.819 2.632 0.755
F 3.678 -3.243 0.035
H -1.646 3.210 0.843
H 1.113 -2.152 0.986
C -0.348 -0.546 -1.751
C -0.006 -0.848 -0.257
H 0.931 -1.922 -2.803
H -1.188 -1.205 -2.025
H -2.431 2.938 2.771
H 1.129 -2.655 -0.683
H -3.238 1.299 0.311
N -0.745 0.854 -1.919
H 1.927 0.838 -2.045
H 3.186 -1.946 -2.088
C 3.056 -0.962 -1.631
H -2.828 1.706 3.955
C -1.534 0.985 2.392
H 0.610 0.153 1.535
C 2.592 -1.149 -0.190
H -3.606 1.670 2.382
C -2.664 1.881 2.891
H -1.981 -0.596 3.789
H -2.858 0.618 -2.079
C 2.104 -0.143 -2.493
H -0.632 1.266 2.944
C 0.136 0.421 0.586

CC(C)[C@]1(/N=C(/Cl)c2nonc2F)CC[C@@H](NO)C1, C11H16ClFN4O2:

Rotational constants (GHz): 0.412, 0.332, 0.268

35
CC(C)[C@]1(/N=C(/Cl)c2nonc2F)CC[C@@H](NO)C1
H 0.323 -1.119 -3.138
C 1.063 1.402 0.703
H -1.767 -0.579 2.313
N 0.077 2.935 -0.979
N 1.295 0.517 -2.213
H -1.159 1.000 -2.172
H 0.809 -3.239 2.603
H -1.830 -0.598 -2.402
O -0.935 3.868 -0.970
H -0.156 -0.347 3.001
H -1.067 -1.810 3.361
H 2.205 0.119 -2.419
H 1.497 -3.090 0.990
C 0.322 -0.575 -2.189
C 1.055 -2.530 1.813
H 0.831 2.189 -2.928
O 1.027 1.344 -3.349
H -2.036 -0.971 -0.150
H -0.915 -2.507 0.982
H 1.803 -1.837 2.194
Cl 2.438 2.241 1.413
C -0.201 -1.781 1.383
H 0.199 -2.443 -1.128
F -1.242 2.809 2.209
H -1.599 0.677 0.173
C -0.839 -1.085 2.580
C -0.928 3.055 0.965
C -1.074 -0.036 -1.855
C 0.057 -0.785 0.232
H 1.748 -1.627 -0.889
C 0.676 -1.469 -1.003
C -1.264 -0.224 -0.336
N 1.051 0.159 0.742
C 0.089 2.408 0.212
N -1.554 3.929 0.248